Electron affinities of radicals, calculated (isolated molecules, 298.15 K, from a machine-learned potential, ±0.5 kcal/mol)

radical	anion	electron affinity (kcal/mol)
[NH]C(=O)c1ccc2nc(C(=O)O)[nH]c2c1	[NH-]C(=O)c1ccc2nc(C(=O)O)[nH]c2c1	78.7
NC(=O)c1ccc2nc(C([O])=O)[nH]c2c1	NC(=O)c1ccc2nc(C(=O)[O-])[nH]c2c1	99.0
NC(=O)c1ccc2c(c1)[N]C(C(=O)O)=N2	NC(=O)c1ccc2nc(C(=O)O)[n-]c2c1	97.0
[NH]c1ncc(Br)cn1	[NH-]c1ncc(Br)cn1	62.6
C=CCC1=N[N]C(Cc2ccccc2)=C1	C=CCc1cc(Cc2ccccc2)[n-]n1	67.6
CN(C[O])C(=O)CC(=O)O	CN(C[O-])C(=O)CC(=O)O	75.4
CN(CO)C(=O)[CH]C(=O)O	CN(CO)C(=O)[CH-]C(=O)O	73.1
CN(CO)C(=O)CC([O])=O	CN(CO)C(=O)CC(=O)[O-]	98.9
[C]#CC1COC(=O)C1C(F)F	[C-]#CC1COC(=O)C1C(F)F	85.2
C#CC1COC(=O)[C]1C(F)F	C#CC1COC(=O)[C-]1C(F)F	64.9